Calculated effects of one substituent (isolated molecules, 298.15 K, machine-learned potential, ±2 kJ/mol)

**Bond dissociation enthalpy**

{"substituent": "amino", "molecule": "C#CCCC(N)O", "product": "C#CCC[CH]N + [OH]", "bond_dissociation_enthalpy_kj_per_mol": 394.4}
{"substituent": "H", "molecule": "C#CCCCO", "product": "C#CCC[CH2] + [OH]", "bond_dissociation_enthalpy_kj_per_mol": 396.4}
{"substituent": "ethyl", "molecule": "C#CCCC(O)CC", "product": "C#CCC[CH]CC + [OH]", "bond_dissociation_enthalpy_kj_per_mol": 403.3}
{"substituent": "fluoromethyl", "molecule": "C#CCCC(O)CF", "product": "C#CCC[CH]CF + [OH]", "bond_dissociation_enthalpy_kj_per_mol": 407.6}
{"substituent": "carboxymethyl", "molecule": "C#CCCC(O)CC(=O)O", "product": "C#CCC[CH]CC(=O)O + [OH]", "bond_dissociation_enthalpy_kj_per_mol": 416.0}

**Deprotonation enthalpy**

{"substituent": "nitro", "molecule": "O=C(CF)OC[N+](=O)[O-]", "product": "O=C(CF)O[CH-][N+](=O)[O-]", "deprotonation_enthalpy_kj_per_mol": 1440.3}
{"substituent": "formyl", "molecule": "O=CCOC(=O)CF", "product": "O=C[CH-]OC(=O)CF", "deprotonation_enthalpy_kj_per_mol": 1482.5}
{"substituent": "cyano", "molecule": "N#CCOC(=O)CF", "product": "N#C[CH-]OC(=O)CF", "deprotonation_enthalpy_kj_per_mol": 1492.0}
{"substituent": "methoxycarbonyl", "molecule": "COC(=O)COC(=O)CF", "product": "COC(=O)[CH-]OC(=O)CF", "deprotonation_enthalpy_kj_per_mol": 1499.1}
{"substituent": "carbamoyl", "molecule": "NC(=O)COC(=O)CF", "product": "NC(=O)[CH-]OC(=O)CF", "deprotonation_enthalpy_kj_per_mol": 1516.0}

**Proton affinity**

{"substituent": "fluoro", "molecule": "CN(C)c1nccc(F)n1", "product": "CN(C)c1nc(F)cc[nH+]1", "proton_affinity_kj_per_mol": 931.7}
{"substituent": "bromo", "molecule": "CN(C)c1nccc(Br)n1", "product": "CN(C)c1nc(Br)cc[nH+]1", "proton_affinity_kj_per_mol": 934.3}
{"substituent": "H", "molecule": "CN(C)c1ncccn1", "product": "CN(C)c1nccc[nH+]1", "proton_affinity_kj_per_mol": 947.1}
{"substituent": "vinyl", "molecule": "C=Cc1ccnc(N(C)C)n1", "product": "C=Cc1cc[nH+]c(N(C)C)n1", "proton_affinity_kj_per_mol": 962.0}
{"substituent": "methylthio", "molecule": "CSc1ccnc(N(C)C)n1", "product": "CSc1cc[nH+]c(N(C)C)n1", "proton_affinity_kj_per_mol": 971.5}